# Enthalpies of isomers, calculated (gas phase, 298.15 K, machine-learned potential, ±0.3 kcal/mol)

## C7H14N2O2

isomer: ΔH relative to the lowest isomer listed (kcal/mol)
CC[C@H]1CN(C(N)=O)CCO1: 0.0
CN(C)/C=N/C(=O)CCCO: 15.7
CC(C)(C)C[C@H](N=O)C(N)=O: 44.5

## C8H12O2S

C=C(C)[C@H]1C(=O)OC[C@@H]1SC: 0.0
C=CC[C@H]1C(=O)OC[C@@H]1SC: 1.7
O=C1OC[C@H](C2CCC2)[C@H]1S: 5.1
C=C[C@H](S)C[C@H](C=C)C(=O)O: 7.6

## C10H13N3O2

O=C(O[C@]12CCC[C@H]1CC2)n1cncn1: 0.0
O=C(O[C@]12CCC[C@@H]1CC2)n1cncn1: 21.0

## C9H11NS

C=C(C)[C@H]1N[C@H]1c1cccs1: 0.0
C=CC[C@H]1N[C@H]1c1cccs1: 3.3
c1csc([C@H]2N[C@@H]2C2CC2)c1: 9.4

## C13H25FOP2S

CP(C)[C@H]1CCS[C@@]2([P@](C)CF)CCOCC[C@H]12: 0.0
CP(C)[C@H]1CCS[C@]2([P@@](C)CF)CCOCC[C@H]12: 1.1
CP(C)[C@H]1CCS[C@]2([P@](C)CF)CCOCC[C@@H]12: 2.5
CP(C)[C@H]1CCS[C@]2([P@@](C)CF)CCOCC[C@@H]12: 3.8

## C13H13ClN4OS

CNc1[nH]cc(S)c1/N=C(\Cl)c1ccncc1C(C)=O: 0.0
CNc1[nH]cc(S)c1/N=C(/Cl)c1ccncc1C(C)=O: 1.3

## C6H10OS

CC(=O)[C@H]1CCSC1: 0.0
C1C[C@H]2OCS[C@H]2C1: 8.1

## C13H18N4O2

CN[C@]1(C#N)CCC[C@@](OC)(Oc2cncnc2)C1: 0.0
CN[C@]1(C#N)CCC[C@](OC)(Oc2cncnc2)C1: 0.7